## Geometry, calculated (isolated molecules, Å, at the energy minimum)

### C=C[C@@H](OC/C=C\CC(=O)O)C(F)F, C9H12F2O3

26
C=C[C@@H](OC/C=C\CC(=O)O)C(F)F C9H12F2O3
C -0.4900 -3.3366 0.1844
C 0.4009 -2.5988 0.8420
C 0.5862 -1.1349 0.5879
O 0.6474 -0.4856 1.8423
C 0.2633 0.8912 1.8470
C -1.1577 1.0667 1.4096
C -1.5734 1.6470 0.2816
C -0.7073 2.2740 -0.7668
C -0.6219 1.4361 -2.0179
O -0.9293 0.2760 -2.1159
O -0.1204 2.1437 -3.0469
C 1.8539 -0.9168 -0.2231
F 2.9514 -1.2838 0.4775
F 2.0094 0.4080 -0.5309
H -0.5900 -4.3955 0.3729
H -1.1412 -2.8958 -0.5592
H 1.0511 -3.0337 1.5905
H -0.2405 -0.7615 -0.0221
H 0.3740 1.1933 2.8866
H 0.9529 1.4831 1.2488
H -1.9016 0.6287 2.0647
H -2.6372 1.6613 0.0770
H 0.3186 2.4159 -0.4297
H -1.0800 3.2587 -1.0492
H -0.0529 1.5329 -3.7915
H 1.8343 -1.4735 -1.1595

Rotational constants (GHz): 0.864, 0.483, 0.448

### C=C[C@@H](OC/C=C/CC(=O)O)[C@H]1CO1, C10H14O4

28
C=C[C@@H](OC/C=C/CC(=O)O)[C@H]1CO1 C10H14O4
C 1.4009 -2.9656 0.8688
C 0.2657 -2.2811 0.9867
C -0.2712 -1.3536 -0.0665
O 0.6355 -1.1463 -1.1354
C 1.6021 -0.1363 -0.8624
C 1.0056 1.2320 -0.9503
C 0.9623 2.0798 0.0760
C 0.3582 3.4437 0.0020
C -0.6952 3.6575 1.0583
O -0.9338 2.9191 1.9759
O -1.3534 4.8183 0.8630
C -1.5399 -1.8641 -0.7092
C -1.7914 -3.2873 -0.9024
O -2.4542 -2.5540 0.1381
H 1.7425 -3.6156 1.6607
H 2.0066 -2.8888 -0.0234
H -0.3419 -2.3716 1.8781
H -0.5077 -0.3931 0.4089
H 2.0526 -0.2917 0.1218
H 2.3742 -0.2704 -1.6190
H 0.5711 1.5090 -1.9057
H 1.3737 1.7818 1.0339
H -0.0852 3.6342 -0.9748
H 1.1124 4.2202 0.1557
H -1.9940 4.8916 1.5817
H -2.0015 -1.1622 -1.3948
H -2.4349 -3.6032 -1.7124
H -1.0589 -4.0026 -0.5533

Rotational constants (GHz): 1.057, 0.306, 0.274

### C=C[C@@H](OC/C=C\CC(=O)O)[C@@H]1CO1, C10H14O4

28
C=C[C@@H](OC/C=C\CC(=O)O)[C@@H]1CO1 C10H14O4
C 0.4623 1.0775 -2.8875
C -0.2473 0.6506 -1.8458
C -0.1142 -0.7209 -1.2602
O 0.2368 -0.6616 0.1265
C 1.5792 -0.2198 0.3549
C 1.7840 -0.1153 1.8342
C 1.2121 0.8295 2.5855
C 0.3106 1.9121 2.0700
C -1.1596 1.6188 2.3492
O -1.8490 2.3164 3.0403
O -1.6498 0.5220 1.7551
C -1.4138 -1.4757 -1.3196
C -1.4171 -2.9269 -1.4572
O -1.6947 -2.0776 -2.5780
H 0.3233 2.0664 -3.2993
H 1.1921 0.4365 -3.3647
H -0.9857 1.2947 -1.3784
H 0.6454 -1.2904 -1.8067
H 1.7353 0.7425 -0.1399
H 2.2681 -0.9417 -0.0894
H 2.3925 -0.8715 2.3106
H 1.3718 0.8114 3.6563
H 0.4300 2.0334 0.9917
H 0.5341 2.8591 2.5539
H -0.9517 0.0665 1.2460
H -2.2603 -0.9901 -0.8443
H -2.2632 -3.4945 -1.0949
H -0.4712 -3.4513 -1.5083

Rotational constants (GHz): 0.974, 0.401, 0.374